Calculated geometry and vibrations of O[C@H](/C=C/c1ccc(F)cc1)c1ccc(Cl)cc1, C15H12ClFO (isolated molecules, Å, at the energy minimum)

Vibrational wavenumbers, cm⁻¹: 12, 15, 22, 67, 87, 96, 186, 189, 204, 249, 296, 317, 321, 339, 368, 411, 415, 420, 446, 464, 505, 528, 550, 586, 640, 647, 687, 723, 734, 782, 823, 827, 835, 845, 854, 873, 894, 956, 966, 976, 988, 993, 1032, 1035, 1069, 1112, 1119, 1123, 1130, 1179, 1193, 1206, 1222, 1237, 1267, 1273, 1313, 1320, 1321, 1332, 1340, 1380, 1412, 1432, 1448, 1531, 1552, 1623, 1637, 1648, 1657, 1701, 3000, 3133, 3162, 3175, 3182, 3198, 3206, 3213, 3218, 3219, 3226, 3840
Zero-point energy: 603 kJ/mol
Entropy at 298.15 K (vibrations below 60 cm^-1 counted as 60): 535.0 J/(mol K)
Rotational constants (GHz): 0.810, 0.123, 0.114

30
C15H12ClFO
H -1.0325 -0.5768 -0.6200
C -1.1722 -2.9145 3.3089
C 0.4641 0.3271 -2.8021
Cl 0.8182 -4.2568 4.5454
F 2.1420 1.7567 -5.6545
H 1.0139 -0.3822 -4.7642
H 0.0180 -0.6129 -2.5111
C -0.1051 1.3295 -0.5636
H -1.8140 -3.7186 3.6370
H 2.1142 3.6475 -3.8970
H -3.1013 0.9448 0.7114
C -1.3706 0.3454 1.3426
C 1.0256 -1.9136 3.2196
C -1.6836 -1.8493 2.5732
H -1.0542 1.2761 1.8274
H 0.0641 2.2009 0.0628
C -0.8142 0.3187 -0.0489
C 1.0209 0.4413 -4.0661
C 1.6024 1.6445 -4.4311
C 0.4816 1.4022 -1.9056
C 1.6487 2.7280 -3.5762
H 1.1586 -0.0604 2.1624
C -0.8517 -0.8152 2.1583
H -2.7337 -1.8167 2.3272
C 0.1771 -2.9366 3.6253
H 1.1123 3.4329 -1.6303
C 0.5029 -0.8585 2.4865
C 1.0853 2.5941 -2.3131
O -2.7905 0.2705 1.3190
H 2.0736 -1.9480 3.4768